Calculated positions (Å) and forces (meV/Å, ±9), distorted molecules. Atoms in the order of the SMILES, hydrogens last

**COc1ccc(CBO)cc1**

Energy above the relaxed shape: 8875 meV

Positions:
C1 1.874 3.035 -1.690
O2 1.642 1.764 -2.002
C3 0.699 0.964 -1.350
C4 0.114 1.196 -0.094
C5 -0.508 0.538 0.820
C6 -1.077 -0.625 0.402
C7 -1.633 -1.863 1.072
B8 -0.749 -2.469 2.115
O9 -0.867 -2.022 3.185
C10 -0.443 -1.014 -1.053
C11 0.360 -0.334 -1.647
H12 0.802 3.634 -1.391
H13 2.492 3.547 -2.351
H14 2.354 2.882 -0.628
H15 0.439 2.181 0.369
H16 -1.043 0.850 1.601
H17 -2.283 -2.399 0.430
H18 -2.443 -1.128 1.602
H19 0.107 -3.247 1.553
H20 -0.086 -2.529 4.003
H21 -0.706 -2.164 -1.302
H22 0.885 -0.626 -2.807

Forces:
C1 -3095 1737 6942
O2 -2156 -4777 -2380
C3 -296 1295 3471
C4 6061 9230 -2357
C5 -4098 -5560 203
C6 3936 -4543 -5960
C7 -4477 5812 487
B8 3233 -6036 -12908
O9 2830 2000 16884
C10 -9360 -9265 8592
C11 9101 4475 -12130
H12 2826 -1206 -1244
H13 805 561 -1294
H14 -231 1569 -1563
H15 -320 -543 -913
H16 -634 2377 3696
H17 9 -893 -871
H18 863 -2221 31
H19 -660 458 1408
H20 -3463 2422 -3603
H21 664 2967 187
H22 -1538 136 3321

**CC(=O)NC[C@H](F)N=O**

Energy above the relaxed shape: 366 meV

Positions:
C1 -2.005 0.668 1.590
C2 -1.108 -0.123 0.738
O3 -0.865 -1.312 0.896
N4 -0.587 0.509 -0.305
C5 0.424 -0.111 -1.136
C6 1.785 -0.285 -0.453
F7 2.242 0.972 -0.181
N8 2.684 -0.858 -1.524
O9 2.429 -2.008 -1.688
H10 -3.015 0.257 1.618
H11 -1.652 0.637 2.689
H12 -2.094 1.734 1.381
H13 -0.591 1.502 -0.354
H14 0.531 0.427 -2.121
H15 0.010 -1.098 -1.412
H16 1.655 -0.872 0.453

Forces:
C1 -507 723 3072
C2 62 -1441 147
O3 -234 -22 528
N4 1578 1314 -1753
C5 -809 -968 -1230
C6 -1055 855 -1079
F7 372 18 356
N8 -162 867 1051
O9 21 -1239 -408
H10 165 -150 -187
H11 -368 -216 -1720
H12 179 -116 -450
H13 -306 511 232
H14 -23 -144 1230
H15 548 225 245
H16 538 -214 -35